Tautomers, computed (isolated molecules, 298.15 K, from a machine-learned potential, ±0.02 eV):

tautomer A,tautomer B,ΔH (A to B) (eV),ΔG (A to B) (eV)
CCCC(=O)C=CCc1ccccc1,CCCC(=O)CC=Cc1ccccc1,-0.016,-0.025
CCCC(=O)C=CCc1ccccc1,CCCC(O)=CC=Cc1ccccc1,0.213,0.207
CCCC(=O)C=CCc1ccccc1,CCC=C(O)C=CCc1ccccc1,0.406,0.399
CCCC(=O)C=CCc1ccccc1,CCC=C(O)CC=Cc1ccccc1,0.427,0.418
CCCC(=O)C=Cc1ccccc1,CCC=C(O)C=Cc1ccccc1,0.389,0.401
CN(C)C=CC(=O)CC#N,CN(C)C=CC(O)=CC#N,0.240,0.283
CN(C)C=CC(=O)C[Si](C)(C)C,CN(C)C=CC(O)=C[Si](C)(C)C,0.578,0.588
CN(C)CC(=O)C=CCN,CN(C)C=C(O)C=CCN,0.171,0.172
COC(=O)C=CC(=O)CCC(=O)O,COC(O)=CCC(=O)C=CC(=O)O,1.109,1.130
COC(=O)C=CC(=O)CCC(=O)O,COC(=O)CCC(=O)C=CC(=O)O,0.003,0.006
COC(=O)C=CC(=O)CCC(=O)O,COC(=O)C=CC(O)=CCC(=O)O,0.274,0.304
COC(=O)C=CC(=O)CCC(=O)O,COC(O)=CC=C(O)C=CC(=O)O,0.902,0.966
COC(=O)C=CC(=O)Cc1ccc(F)cc1,COC(=O)C=CC(O)=Cc1ccc(F)cc1,0.000,0.054
COC(=O)C=CC(C)=O,C=C(O)C=CC(=O)OC,0.307,0.365
COC(=O)CC(=O)C=CCC(C)=O,COC(=O)CC(=O)C=CC=C(C)O,0.142,0.192
COC(=O)CC(=O)C=CCC(C)=O,C=C(O)C=CCC(=O)CC(=O)OC,0.456,0.505
COC(=O)CC(=O)C=CCC(C)=O,C=C(O)C=CCC(O)=CC(=O)OC,0.467,0.543
COC(=O)CC(=O)C=CCC(C)=O,COC(O)=CC(=O)CC=CC(C)=O,0.316,0.381
COC=CC(=O)CCC(=O)O,COC=CC(=O)CC=C(O)O,0.938,0.965
COC=CC(=O)CCC(=O)O,COC=CC(O)=CC=C(O)O,1.259,1.264
COC=CC(=O)CCC(=O)O,COC=CC(O)=CCC(=O)O,0.490,0.484
COC=CC(=O)COC(C)=O,C=C(O)OC=C(O)C=COC,1.531,1.549
COC=CC(=O)COC(C)=O,C=C(O)OCC(=O)C=COC,1.126,1.170
COC=CC(=O)COC(C)=O,COC=CC(O)=COC(C)=O,0.518,0.489
COCC(=O)C=CC(F)(F)F,COC=C(O)C=CC(F)(F)F,0.058,0.069